# Geometry (calculated, isolated molecules, Å, at the energy minimum)

24
C7H13NO2S
H -0.45 1.17 1.06
C 1.43 -0.48 0.10
C -0.77 0.12 1.07
H 2.30 1.72 -2.24
C -1.74 -0.04 2.22
H 0.95 1.43 -3.39
C 0.45 -0.76 1.22
C -0.53 -0.26 -1.45
H 2.24 -1.20 0.11
H 0.94 -0.58 2.18
H 0.15 -1.81 1.19
S 1.84 -0.63 -2.56
H 1.88 0.51 0.24
C -1.45 -0.21 -0.25
C 1.93 1.10 -3.05
H -1.90 -1.21 -0.18
H -2.25 0.48 -0.49
O -0.97 -0.08 -2.57
H 2.64 1.13 -3.88
N 0.80 -0.54 -1.22
H -1.70 0.28 4.14
H -2.64 0.57 2.04
H -2.05 -1.09 2.29
O -1.09 0.37 3.41

Structure: CSN1CC[C@H](CO)CC1=O

33
C13H17NOS
C -3.48 -1.38 2.75
H 0.38 0.92 -4.48
C 0.73 -0.25 0.15
H 2.10 0.43 -4.55
C -0.80 -1.09 1.98
H -0.52 1.24 -1.87
H -0.81 1.23 0.52
C 1.41 1.26 -4.59
H -1.17 -2.74 0.66
H -3.11 0.26 4.08
C 2.43 0.54 -1.61
C -2.93 -2.22 1.78
H -4.51 -1.50 3.04
H 2.80 0.25 0.44
H 2.58 -1.23 -0.47
N 1.56 1.57 -1.90
C 0.24 1.74 -1.26
C -2.69 -0.39 3.33
H 1.17 -0.30 2.26
H -0.75 0.52 3.40
C -1.36 -0.25 2.94
C 0.22 1.18 0.14
H 0.84 1.80 0.80
H -3.53 -3.00 1.33
H 1.12 -1.88 1.49
C 0.63 -0.91 1.53
S 1.83 2.47 -3.32
O 3.38 0.27 -2.32
C 2.18 -0.22 -0.32
H 1.51 1.78 -5.54
H 0.14 -0.83 -0.55
C -1.60 -2.07 1.41
H 0.02 2.80 -1.27

Structure: CSN1CC[C@H](Cc2ccccc2)CC1=O

28
C8H16N2OS
N -1.43 -0.87 -1.27
H 1.53 -0.96 2.85
S -2.20 -1.57 -2.60
C 0.35 0.24 0.72
N 0.75 0.81 2.01
H 1.22 0.19 0.04
O -1.97 1.22 -1.95
C -1.11 -1.07 -3.94
H 0.37 -1.93 -1.04
H -1.11 0.01 -4.03
H -1.06 -2.70 -0.37
H -1.51 1.29 0.81
H 1.53 2.55 2.84
H 1.98 2.33 1.14
C -1.42 0.50 -1.14
C -0.55 -1.75 -0.48
H -0.36 2.06 -0.27
H -0.11 -1.46 -3.79
H -1.12 -1.11 1.50
H 2.72 -0.01 1.94
C 1.84 0.05 2.60
H 2.15 0.54 3.52
C 1.17 2.20 1.88
H 0.48 -1.83 1.36
H 0.34 2.83 1.59
C -0.22 -1.16 0.87
C -0.73 1.10 0.07
H -1.53 -1.51 -4.85

Structure: CSN1CC[C@H](N(C)C)CC1=O

21
C6H11NO2S
C 0.54 -2.56 -1.75
H 0.95 -3.51 -2.09
C 0.82 0.53 -0.86
H -0.80 -1.23 0.98
C 0.10 -0.67 1.22
N 0.92 -0.53 0.01
C -0.87 1.57 0.76
C -0.28 0.67 1.82
H -1.00 0.51 2.62
S 1.71 -1.94 -0.53
C 0.16 1.79 -0.33
O -2.02 0.90 0.25
H -1.16 2.53 1.19
H -0.44 -2.73 -1.30
O 1.28 0.50 -1.98
H 0.97 2.42 0.05
H -2.38 1.41 -0.47
H 0.47 -1.86 -2.58
H 0.60 1.16 2.24
H 0.67 -1.25 1.94
H -0.26 2.31 -1.19

Structure: CSN1CC[C@H](O)CC1=O